Heats of reaction, computed (gas phase, 298.15 K, machine-learned potential, ±0.04 eV):

reaction: type | ΔH (eV)
C=Cc1cc(CN)ccn1 + nitric acid, O[N+](=O)[O-] ⇌ C=Cc1cc(CN)c([N+](=O)[O-])cn1 + water, O: nitration of the aromatic ring with nitric acid | -1.195
C=Cc1cc(CN)ccn1 + hydrogen chloride, Cl ⇌ NCc1ccnc(CCCl)c1: addition of hydrogen chloride to the C=C bond | -0.586
C=Cc1cc(CN)ccn1 + hydrogen bromide, Br ⇌ CC(Br)c1cc(CN)ccn1: addition of hydrogen bromide to the C=C bond | -0.703
C=Cc1cc(CN)ccn1 + chlorine, ClCl ⇌ C=Cc1cc(CN)cc(Cl)n1 + hydrogen chloride, Cl: chlorination of the aromatic ring | -1.363
C=Cc1cc(CN)ccn1 + water, O ⇌ CC(O)c1cc(CN)ccn1: addition of water to the C=C bond | -0.508
C=Cc1cc(CN)ccn1 + chlorine, ClCl ⇌ C=Cc1nccc(CN)c1Cl + hydrogen chloride, Cl: chlorination of the aromatic ring | -1.234
C=Cc1cc(CN)ccn1 + methane, C ⇌ C=Cc1cc(C)ccn1 + methylamine, CN: exchange of groups with methane | 0.165
NC(OC(F)(F)F)c1nccn1C=CC1CN1 + water, O ⇌ NC(OC(F)(F)F)c1nccn1C(O)CC1CN1: addition of water to the C=C bond | -0.495
NC(OC(F)(F)F)c1nccn1C=CC1CN1 + hydrogen chloride, Cl ⇌ NC(OC(F)(F)F)c1nccn1C(Cl)CC1CN1: addition of hydrogen chloride to the C=C bond | -0.611
NC(OC(F)(F)F)c1nccn1C=CC1CN1 + nitric acid, O[N+](=O)[O-] ⇌ NC(OC(F)(F)F)c1nc([N+](=O)[O-])cn1C=CC1CN1 + water, O: nitration of the aromatic ring with nitric acid | -1.126
NC(OC(F)(F)F)c1nccn1C=CC1CN1 + chlorine, ClCl ⇌ NC(OC(F)(F)F)c1ncc(Cl)n1C=CC1CN1 + hydrogen chloride, Cl: chlorination of the aromatic ring | -1.109
NC(OC(F)(F)F)c1nccn1C=CC1CN1 + methane, C ⇌ C=Cn1ccnc1C(N)OC(F)(F)F + CC1CN1: exchange of groups with methane | 0.241
NC(OC(F)(F)F)c1nccn1C=CC1CN1 + hydrogen, [H][H] ⇌ NC(OC(F)(F)F)c1nccn1CCC1CN1: hydrogenation of the C=C bond | -1.259
NC(OC(F)(F)F)c1nccn1C=CC1CN1 + chlorine, ClCl ⇌ NC(OC(F)(F)F)c1nccn1C=CC1NC1Cl + hydrogen chloride, Cl: chlorination of a saturated carbon | -1.269
NC(OC(F)(F)F)c1nccn1C=CC1CN1 + 1,3-butadiene, C=CC=C ⇌ NC(OC(F)(F)F)c1nccn1C1CC=CCC1C1CN1: Diels-Alder reaction with 1,3-butadiene | -1.788